Calculated electron affinities of radicals (isolated molecules, 298.15 K, from a machine-learned potential, ±2 kJ/mol)

radical: anion | electron affinity (kJ/mol)
NCOC(=O)[C](N)Cc1ccccc1: NCOC(=O)[C-](N)Cc1ccccc1 | 129
[NH]C(Cc1ccccc1)C(=O)OCN: [NH-]C(Cc1ccccc1)C(=O)OCN | 137
NCOC(=O)[C](N)F: NCOC(=O)[C-](N)F | 114
NCOC(=O)[C](N)O: NCOC(=O)[C-](N)O | 81
[NH]C(O)C(=O)OCN: [NH-]C(O)C(=O)OCN | 171
NCOC(=O)C(N)[O]: NCOC(=O)C(N)[O-] | 249
[C]#Cc1c[nH]c(=O)nc1N: [C-]#Cc1c[nH]c(=O)nc1N | 336
C#CC1=C[N]C(=O)N=C1N: C#Cc1c[n-]c(=O)nc1N | 316
C#Cc1c[nH]c(=O)nc1[NH]: C#Cc1c[nH]c(=O)nc1[NH-] | 324
C=C(C)C1=C[N]C(=O)N=C1N: C=C(C)c1c[n-]c(=O)nc1N | 289
C=C(C)c1c[nH]c(=O)nc1[NH]: C=C(C)c1c[nH]c(=O)nc1[NH-] | 313
CC#CC1=C[N]C(=O)N=C1N: CC#Cc1c[n-]c(=O)nc1N | 296
CC#Cc1c[nH]c(=O)nc1[NH]: CC#Cc1c[nH]c(=O)nc1[NH-] | 312
[CH2]C(=O)Cc1c[nH]c(=O)nc1N: [CH2-]C(=O)Cc1c[nH]c(=O)nc1N | 275
CC(=O)[CH]c1c[nH]c(=O)nc1N: CC(=O)[CH-]c1c[nH]c(=O)nc1N | 229
CC(=O)CC1=C[N]C(=O)N=C1N: CC(=O)Cc1c[n-]c(=O)nc1N | 306
CC(=O)Cc1c[nH]c(=O)nc1[NH]: CC(=O)Cc1c[nH]c(=O)nc1[NH-] | 333